Acidities of O=C(OC1OCCc2cnc3ccccc3c21)C1CN1 (calculated, gas phase, 298.15 K, ±0.03 eV)

ion formed	atom	deprotonation enthalpy (eV)
O=C(OC1OCCc2cnc3ccccc3c21)C1C[N-]1	N	16.157
O=C(OC1OCCc2cnc3ccccc3c21)[C-]1CN1	C	16.207